# Calculated tautomers (isolated molecules, 298.15 K, ±0.4 kcal/mol)

tautomer A: tautomer B | ΔH (A to B) (kcal/mol) | ΔG (A to B) (kcal/mol)
O=C(O)c1cc[nH]c(=S)c1: O=C(O)c1ccnc(S)c1 | -1.7 | -2.0
O=CC1=NC=CC(=S)C1: O=Cc1cc(S)ccn1 | -25.3 | -25.0
O=Cc1cc(=S)cc[nH]1: O=Cc1cc(S)ccn1 | -4.5 | -5.1